# Enthalpies of isomers, calculated (gas phase, 298.15 K)

## C5H10N2O2 (±0.8 kJ/mol)

isomer	ΔH relative to the lowest isomer listed (kJ/mol)
NC(=O)[C@@H]1CO[C@@H](N)C1	2
NC(=O)[C@@H]1CO[C@H](N)C1	0

## C11H12O (±0.9 kJ/mol)

isomer	ΔH relative to the lowest isomer listed (kJ/mol)
C=COC/C=C\c1ccccc1	6
C=COC/C=C/c1ccccc1	0

## C12H23N5 (±1.1 kJ/mol)

isomer	ΔH relative to the lowest isomer listed (kJ/mol)
C[C@@H]1CCC[C@@H](Cn2cnnn2)[C@@H](N(C)C)C1	19
C[C@@H]1CCC[C@H](Cn2cnnn2)[C@H](N(C)C)C1	12
C[C@@H]1CCC[C@H](Cn2cnnn2)[C@@H](N(C)C)C1	3
C[C@@H]1CCC[C@@H](Cn2cnnn2)[C@H](N(C)C)C1	0

## C5H3FO2 (±1.5 kJ/mol)

isomer	ΔH relative to the lowest isomer listed (kJ/mol)
O=Cc1cocc1F	53
O=Cc1cc(F)co1	43
O=Cc1ccoc1F	30
O=Cc1ccc(F)o1	26
O=c1ccoc(F)c1	0

## C6H6F2N2O2 (±2 kJ/mol)

isomer	ΔH relative to the lowest isomer listed (kJ/mol)
Cc1noc(O/C=C/C(F)F)n1	189
COC(=O)c1ncc(C(F)F)[nH]1	0

## C12H14S (±1 kJ/mol)

isomer	ΔH relative to the lowest isomer listed (kJ/mol)
C=CCS/C=C\Cc1ccccc1	1
C=CCS/C=C/Cc1ccccc1	0

## C14H26O2 (±3 kJ/mol)

isomer	ΔH relative to the lowest isomer listed (kJ/mol)
CO[C@@H]1C[C@@H](OCC(C)C)CC[C@H]2CC[C@H]21	87
CO[C@@H]1CC[C@H](CCC[C@@H]2CCCCO2)C1	10
CO[C@@H]1CCCC[C@H]2CCCC[C@]21CCO	0

## C11H18OS2 (±1 kJ/mol)

isomer	ΔH relative to the lowest isomer listed (kJ/mol)
C1CC[C@@]23CCO[C@H]2SC[C@@H]3CSC1	90
C1CC[C@@]23CCO[C@H]2SC[C@H]3CSC1	68
C1CC[C@@]23CCO[C@@H]2SC[C@H]3CSC1	11
C1CC[C@@]23CCO[C@@H]2SC[C@@H]3CSC1	0